# Computed enthalpies of isomers (isolated molecules, 298.15 K, ±1.1 kJ/mol)

## C6H16OSi

{"isomer": "CC(C)(C)COC[SiH3]", "enthalpy_above_the_lowest_of_these_kj_per_mol": 191.7}
{"isomer": "CC(C)[SiH2]CCCO", "enthalpy_above_the_lowest_of_these_kj_per_mol": 139.0}
{"isomer": "CC(C)C[SiH2]CCO", "enthalpy_above_the_lowest_of_these_kj_per_mol": 129.6}
{"isomer": "CCOC[Si](C)(C)C", "enthalpy_above_the_lowest_of_these_kj_per_mol": 79.0}
{"isomer": "CC[C@@H](O)[Si](C)(C)C", "enthalpy_above_the_lowest_of_these_kj_per_mol": 46.2}
{"isomer": "C[C@@H](CO)[Si](C)(C)C", "enthalpy_above_the_lowest_of_these_kj_per_mol": 41.0}
{"isomer": "C[Si](C)(C)CCCO", "enthalpy_above_the_lowest_of_these_kj_per_mol": 38.4}
{"isomer": "CCO[SiH2]C(C)(C)C", "enthalpy_above_the_lowest_of_these_kj_per_mol": 28.9}
{"isomer": "C[SiH2]OCC(C)(C)C", "enthalpy_above_the_lowest_of_these_kj_per_mol": 0.0}

## C8H14O2Si

{"isomer": "O=C(/C=C(/O)[SiH3])CC1CCC1", "enthalpy_above_the_lowest_of_these_kj_per_mol": 15.3}
{"isomer": "O=C(/C=C(\\O)[SiH3])CC1CCC1", "enthalpy_above_the_lowest_of_these_kj_per_mol": 0.0}

## C11H24FN3O2

{"isomer": "CCOC[C@@]1(NO)CCCC[C@@H]([C@@H](F)NN)C1", "enthalpy_above_the_lowest_of_these_kj_per_mol": 10.3}
{"isomer": "CCOC[C@@]1(NO)CCCC[C@@H]([C@H](F)NN)C1", "enthalpy_above_the_lowest_of_these_kj_per_mol": 4.7}
{"isomer": "CCOC[C@@]1(NO)CCCC[C@H]([C@H](F)NN)C1", "enthalpy_above_the_lowest_of_these_kj_per_mol": 2.6}
{"isomer": "CCOC[C@@]1(NO)CCCC[C@H]([C@@H](F)NN)C1", "enthalpy_above_the_lowest_of_these_kj_per_mol": 0.0}

## C10H18F2N2O2

{"isomer": "NN[C@@]12COCC[C@H]1[C@@H](C(F)F)CCCO2", "enthalpy_above_the_lowest_of_these_kj_per_mol": 24.0}
{"isomer": "NN[C@@]12COCC[C@@H]1[C@H](C(F)F)CCCO2", "enthalpy_above_the_lowest_of_these_kj_per_mol": 20.1}
{"isomer": "NN[C@@]12COCC[C@H]1[C@H](C(F)F)CCCO2", "enthalpy_above_the_lowest_of_these_kj_per_mol": 9.1}
{"isomer": "NN[C@@]12COCC[C@@H]1[C@@H](C(F)F)CCCO2", "enthalpy_above_the_lowest_of_these_kj_per_mol": 0.0}

## C13H18O

{"isomer": "CC(=O)C[C@H]1C=C[C@H](C2CCC2)C=C1", "enthalpy_above_the_lowest_of_these_kj_per_mol": 0.0}
{"isomer": "CC(=O)C[C@H]1C=C[C@@H](C2CCC2)C=C1", "enthalpy_above_the_lowest_of_these_kj_per_mol": 0.0}

## C4H10BNO2S

{"isomer": "C/N=C(/CSC)B(O)O", "enthalpy_above_the_lowest_of_these_kj_per_mol": 1.6}
{"isomer": "C/N=C(\\CSC)B(O)O", "enthalpy_above_the_lowest_of_these_kj_per_mol": 0.0}

## C12H11NO2

{"isomer": "C=C/C=C(\\C(=O)C(C)=O)c1ccncc1", "enthalpy_above_the_lowest_of_these_kj_per_mol": 3.8}
{"isomer": "C=C/C=C(/C(=O)C(C)=O)c1ccncc1", "enthalpy_above_the_lowest_of_these_kj_per_mol": 0.0}

## C11H25NO3P2S

{"isomer": "CCOCS(=O)(=O)[C@@]1(P(C)C)CCN[C@H]1P(C)C", "enthalpy_above_the_lowest_of_these_kj_per_mol": 3.9}
{"isomer": "CCOCS(=O)(=O)[C@@]1(P(C)C)CCN[C@@H]1P(C)C", "enthalpy_above_the_lowest_of_these_kj_per_mol": 0.0}